Proton affinities, computed (isolated molecules, 298.15 K, ±0.02 eV)

O=Cc1cccc(NC[N+](=O)[O-])c1

| ion formed | atom | proton affinity (eV) |
| --- | --- | --- |
| O=[N+]([O-])CNc1cccc(C=[OH+])c1 | O | 8.647 |
| O=Cc1cccc([NH2+]C[N+](=O)[O-])c1 | N | 8.566 |

CS(=O)(=O)C1CCC(CO)C1

| ion formed | atom | proton affinity (eV) |
| --- | --- | --- |
| CS(=O)(=[OH+])C1CCC(CO)C1 | O | 9.186 |

OCC=S

| ion formed | atom | proton affinity (eV) |
| --- | --- | --- |
| OCC=[SH+] | S | 8.442 |
| [OH2+]CC=S | O | 8.091 |

C=CC=C(C(=O)C#CC)C(F)(F)F

| ion formed | atom | proton affinity (eV) |
| --- | --- | --- |
| C=CC=C(C(=[OH+])C#CC)C(F)(F)F | O | 8.882 |